**Geometry (calculated, gas phase, Å, at the energy minimum)**

C/C(=C\C=O)C(N)=O, C5H7NO2

Rotational constants (GHz): 4.084, 1.161, 0.933

15
C5H7NO2
C -0.20 0.23 -1.08
H 0.88 2.02 0.66
O -0.52 1.63 -2.94
H -0.56 -0.59 -1.68
N -0.87 -2.17 0.30
C 0.76 1.05 1.12
C 0.09 -1.35 0.80
O 0.87 -1.70 1.67
C -0.13 1.51 -1.79
H -1.64 -1.81 -0.23
H 0.28 2.38 -1.25
H 0.13 1.15 2.01
C 0.17 0.03 0.20
H -0.98 -3.06 0.75
H 1.73 0.69 1.47

C=C[C@H](COC)O/C=C/C1CCC1, C11H18O2

Rotational constants (GHz): 1.490, 0.317, 0.286

31
C11H18O2
H -2.13 1.09 2.86
H 1.93 0.04 1.46
H 3.21 -0.95 -4.13
C 2.79 0.45 -2.39
C -1.31 0.46 0.98
H 1.43 -1.80 -2.57
O -0.04 0.38 1.62
C 1.04 0.11 0.85
C 1.09 -0.08 -0.48
H -1.10 2.64 0.77
H -2.96 -0.42 4.50
O -2.31 -0.96 2.60
C 3.34 -0.83 -3.05
H 3.18 -0.46 -0.46
C -2.34 0.34 2.08
C 2.41 -1.63 -2.11
C 2.36 -0.40 -1.18
H -2.16 2.82 -1.43
H 1.91 0.82 -2.92
C -2.03 1.87 -0.95
H 3.48 1.28 -2.22
H 2.77 -2.58 -1.70
H -3.33 0.56 1.66
H 4.38 -0.99 -2.80
H -4.23 -0.91 3.36
C -3.20 -1.10 3.68
H -2.38 0.99 -1.49
C -1.46 1.76 0.24
H 0.20 0.01 -1.09
H -3.13 -2.13 4.03
H -1.43 -0.39 0.30

C=C[C@H](COC)O/C=C\C1CCC1, C11H18O2

Rotational constants (GHz): 1.331, 0.328, 0.291

31
C11H18O2
H -1.92 3.05 1.91
H 0.19 -3.76 1.27
C -0.63 2.26 0.21
C -1.22 0.01 -0.70
H 0.79 -1.46 -1.69
C -0.35 4.31 0.84
H 2.22 -3.01 -2.87
H -0.58 5.35 0.63
H -0.62 -1.16 2.68
C -0.31 -2.01 0.07
H 1.31 3.31 -0.36
H -1.69 -0.62 -1.45
O -0.62 -0.65 0.33
H -0.14 3.79 -1.28
C -1.25 1.34 -0.77
C 2.29 -3.59 -1.94
C -1.52 3.31 0.92
H -0.06 1.70 0.95
H -1.79 1.77 -1.60
H -0.14 -2.77 3.47
H 1.79 -1.69 -0.24
H 3.19 -3.27 -1.40
C 0.23 3.45 -0.31
O 1.14 -3.43 -1.15
C 0.93 -2.08 -0.80
H 0.28 4.26 1.72
H -2.34 3.61 0.27
C -0.31 -2.19 2.57
C -0.12 -2.73 1.37
H 2.38 -4.64 -2.18
H -1.14 -2.48 -0.48

NCNCBr, C2H7BrN2

Rotational constants (GHz): 5.847, 1.671, 1.367

12
C2H7BrN2
Br -0.54 -2.20 -1.05
H -1.65 -0.86 0.76
H 0.49 1.93 0.59
N 0.53 1.09 -1.29
H 0.18 0.30 -1.81
C 0.04 1.09 0.06
N 0.25 -0.11 0.87
H 1.54 1.04 -1.31
H -0.41 -1.97 1.44
H -1.04 1.25 0.04
H 1.22 -0.38 0.94
C -0.62 -1.18 0.74

CC(=O)[C@H](Cl)NC(=O)c1ccccc1, C10H10ClNO2

Rotational constants (GHz): 1.354, 0.293, 0.273

24
C10H10ClNO2
C -1.81 1.34 -1.75
C -0.65 0.97 -1.07
C 0.66 -2.04 0.72
N 0.42 -0.73 0.29
Cl 1.94 -2.87 -0.27
H 1.25 1.67 -0.32
H -2.92 2.93 -2.66
H 1.69 -4.12 2.27
C 1.20 -3.36 2.87
C 0.33 1.94 -0.81
C -2.01 2.65 -2.14
H 0.89 3.99 -1.02
H 0.90 -0.00 0.79
C 0.13 3.25 -1.22
H -1.19 4.64 -2.19
H -2.55 0.57 -1.96
C -0.50 -0.46 -0.69
H 1.70 -3.25 3.82
O 1.58 -1.01 2.64
O -1.16 -1.35 -1.19
C 1.19 -2.04 2.15
C -1.04 3.61 -1.88
H -0.23 -2.66 0.59
H 0.17 -3.67 3.03

CC(C)(C)COC(=O)c1cccc(F)c1, C12H15FO2

Rotational constants (GHz): 1.148, 0.297, 0.249

30
C12H15FO2
F -1.16 3.41 2.82
C 2.39 0.31 -1.45
H -4.06 0.02 0.19
H 3.74 -2.05 -1.82
H 2.40 -3.15 -1.53
H -3.73 3.36 2.89
C -1.91 2.53 2.14
H -5.14 1.74 1.63
H 2.35 -2.03 -2.89
C 2.01 -1.09 -0.96
C -1.48 -0.35 -0.24
C -3.29 2.61 2.26
C -4.07 1.70 1.55
H 2.20 -2.27 0.84
C 2.66 -2.14 -1.86
C -2.08 0.69 0.64
O -2.12 -1.15 -0.87
H 0.16 -1.16 -2.09
H 2.06 0.46 -2.48
C -1.29 1.59 1.34
C 0.51 -1.28 -1.06
O -0.14 -0.30 -0.24
H 3.55 -1.17 0.55
C -3.47 0.74 0.74
H 3.48 0.43 -1.43
H 1.94 1.08 -0.83
H 2.01 -0.54 1.14
H 0.21 -2.28 -0.72
C 2.47 -1.28 0.48
H -0.21 1.57 1.28